# Calculated conformers (gas phase, atoms numbered as in the SMILES, hydrogens last, machine-learned potential, ±0.4 kJ/mol)

## NCc1ccnc([N+](=O)[O-])c1

conformer	shape	relative energy (kJ/mol)
1	H12-N1-C2-C3 -73°; N1-C2-C3-C4 -27°; N6-C7-N8-O9 177°	0.0
2	H12-N1-C2-C3 169°; N1-C2-C3-C4 157°; N6-C7-N8-O9 171°	1.5
3	H12-N1-C2-C3 57°; N1-C2-C3-C4 -91°; N6-C7-N8-O9 178°	3.9

## CC(=O)NCOC(C)=O

conformer	shape	relative energy (kJ/mol)
1	C1-C2-N4-C5 175°; C2-N4-C5-O6 -93°; N4-C5-O6-C7 -69°; C5-O6-C7-C8 -180°	0.0
2	C1-C2-N4-C5 -175°; C2-N4-C5-O6 91°; N4-C5-O6-C7 69°; C5-O6-C7-C8 -180°	0.2
3	C1-C2-N4-C5 -174°; C2-N4-C5-O6 86°; N4-C5-O6-C7 -180°; C5-O6-C7-C8 178°	11.7
4	C1-C2-N4-C5 -14°; C2-N4-C5-O6 -75°; N4-C5-O6-C7 -180°; C5-O6-C7-C8 180°	15.8

## OCC/C(O)=C\c1cccs1

conformer	shape	relative energy (kJ/mol)
1	H12-O1-C2-C3 -172°; O1-C2-C3-C4 69°; C2-C3-C4-O5 -50°; C3-C4-O5-H17 9°; C4-C6-C7-C8 45°; hydrogen bond O5-H···O1 1.86 Å	0.0
2	H12-O1-C2-C3 169°; O1-C2-C3-C4 -66°; C2-C3-C4-O5 63°; C3-C4-O5-H17 -20°; C4-C6-C7-C8 46°; hydrogen bond O5-H···O1 1.93 Å	1.3
3	H12-O1-C2-C3 -75°; O1-C2-C3-C4 -66°; C2-C3-C4-O5 47°; C3-C4-O5-H17 -12°; C4-C6-C7-C8 -45°; hydrogen bond O5-H···O1 1.86 Å	2.0
4	H12-O1-C2-C3 62°; O1-C2-C3-C4 -63°; C2-C3-C4-O5 -71°; C3-C4-O5-H17 179°; C4-C6-C7-C8 -39°	2.3
5	H12-O1-C2-C3 -45°; O1-C2-C3-C4 70°; C2-C3-C4-O5 -69°; C3-C4-O5-H17 178°; C4-C6-C7-C8 -45°	5.2